# Computed deprotonation enthalpies (gas phase, 298.15 K, ±3 kJ/mol)

## COc1ccc(C(C(N)=O)c2ccccc2)cc1

| ion formed | atom | deprotonation enthalpy (kJ/mol) |
| --- | --- | --- |
| COc1ccc([C-](C(N)=O)c2ccccc2)cc1 | C | 1476 |
| COc1ccc(C(C([NH-])=O)c2ccccc2)cc1 | N | 1477 |

## CS(=O)(=O)C(CC(=O)O)c1ccccc1

| ion formed | atom | deprotonation enthalpy (kJ/mol) |
| --- | --- | --- |
| CS(=O)(=O)C(CC(=O)[O-])c1ccccc1 | O | 1384 |
| CS(=O)(=O)[C-](CC(=O)O)c1ccccc1 | C | 1434 |
| CS(=O)(=O)C([CH-]C(=O)O)c1ccccc1 | C | 1452 |
| [CH2-]S(=O)(=O)C(CC(=O)O)c1ccccc1 | C | 1463 |